Computed proton affinities (gas phase, 298.15 K, ±2 kJ/mol)

CC(=O)Oc1ncccc1C:

ion formed: atom; proton affinity (kJ/mol)
CC(=O)Oc1[nH+]cccc1C: N; 949

COc1ccc(C=CC2CC2)cc1:

C[OH+]c1ccc(C=CC2CC2)cc1: O; 792